Calculated positions (Å), relaxed molecules. Atoms in the order of the SMILES, hydrogens last

atom x y z
C1 1.450 1.280 -2.844
S2 0.175 0.986 -1.608
C3 1.237 0.363 -0.337
O4 2.428 0.225 -0.476
C5 0.523 0.071 0.970
N6 -0.880 -0.211 0.779
C7 -1.078 -1.575 0.318
C8 -1.650 0.043 1.983
H9 0.947 1.693 -3.714
H10 1.943 0.348 -3.105
H11 2.187 1.984 -2.467
H12 1.074 -0.734 1.476
H13 0.628 0.974 1.575
H14 -2.129 -1.729 0.079
H15 -0.776 -2.312 1.076
H16 -0.496 -1.748 -0.586
H17 -1.340 -0.594 2.824
H18 -1.539 1.085 2.276
H19 -2.703 -0.148 1.781

SMILES: CSC(=O)CN(C)C

---

atom x y z
O1 -0.017 -0.649 1.794
C2 0.220 -0.993 0.668
C3 -0.648 -1.934 -0.131
C4 -1.844 -1.183 -0.666
C5 -1.715 -0.423 -1.954
C6 -2.527 -1.688 -1.902
S7 1.632 -0.387 -0.259
C8 2.240 0.790 0.929
O9 1.564 2.038 0.720
C10 1.907 3.003 1.587
F11 1.655 2.670 2.855
F12 3.211 3.303 1.522
F13 1.215 4.087 1.293
H14 -0.960 -2.739 0.535
H15 -0.078 -2.360 -0.959
H16 -2.472 -0.744 0.097
H17 -2.238 0.516 -2.042
H18 -0.760 -0.457 -2.458
H19 -2.115 -2.569 -2.373
H20 -3.601 -1.605 -1.955
H21 3.308 0.914 0.767
H22 2.025 0.414 1.927

SMILES: O=C(CC1CC1)SCOC(F)(F)F

---

atom x y z
C1 -1.951 -1.193 -1.415
C2 -0.547 -0.853 -0.917
C3 0.220 -0.166 -2.047
C4 0.167 -2.145 -0.527
C5 -0.692 0.096 0.283
C6 0.602 0.521 0.991
C7 0.603 2.010 1.314
N8 0.603 2.796 0.080
C9 0.787 -0.286 2.258
F10 2.038 -0.041 2.818
H11 -1.906 -1.858 -2.278
H12 -2.485 -0.289 -1.710
H13 -2.531 -1.690 -0.635
H14 -0.264 0.769 -2.329
H15 0.260 -0.815 -2.923
H16 1.246 0.062 -1.760
H17 0.230 -2.815 -1.386
H18 1.185 -1.956 -0.182
H19 -0.372 -2.667 0.265
H20 -1.198 0.997 -0.069
H21 -1.361 -0.375 1.015
H22 1.466 0.316 0.350
H23 -0.314 2.247 1.862
H24 1.446 2.234 1.974
H25 0.516 3.780 0.291
H26 1.488 2.682 -0.397
H27 0.038 -0.012 3.004
H28 0.723 -1.355 2.065

SMILES: CC(C)(C)C[C@@H](CN)CF